## Computed geometry (isolated molecules, Å, at the energy minimum)

### C=C[C@@H](O)OC/C=C/N, C6H11NO2

Rotational constants (GHz): 3.235, 0.738, 0.703

20
C=C[C@@H](O)OC/C=C/N
C 0.480 -0.362 3.513
C -0.046 0.265 2.465
C -0.040 -0.287 1.070
O 0.251 -1.660 1.017
O -1.299 0.005 0.528
C -1.390 -0.264 -0.879
C -0.578 0.675 -1.703
C 0.476 0.261 -2.416
N 1.228 1.037 -3.289
H 0.959 -1.325 3.406
H 0.449 0.079 4.498
H -0.513 1.235 2.571
H 0.744 0.181 0.467
H -0.398 -2.103 1.573
H -1.088 -1.295 -1.075
H -2.451 -0.168 -1.098
H -0.867 1.720 -1.713
H 0.764 -0.783 -2.389
H 1.129 2.031 -3.167
H 2.191 0.762 -3.378

### C=C[C@@H](O)OC/C=C\N, C6H11NO2

Rotational constants (GHz): 2.910, 1.016, 0.883

20
C=C[C@@H](O)OC/C=C\N
C 0.073 3.202 0.498
C 0.796 2.119 0.771
C 0.349 0.713 0.513
O 0.432 -0.059 1.705
O -0.945 0.728 0.002
C -1.422 -0.571 -0.385
C -0.675 -1.212 -1.507
C 0.332 -2.087 -1.340
N 0.954 -2.414 -0.153
H -0.902 3.114 0.043
H 0.449 4.189 0.722
H 1.777 2.201 1.222
H 1.031 0.209 -0.176
H -0.092 0.400 2.369
H -2.456 -0.395 -0.673
H -1.425 -1.220 0.495
H -0.975 -0.981 -2.518
H 0.773 -2.560 -2.208
H 1.348 -3.333 -0.084
H 0.577 -2.045 0.705

### C=C[C@@H](O)OC/C=C\N(C)C, C8H15NO2

Rotational constants (GHz): 1.990, 0.658, 0.590

26
C=C[C@@H](O)OC/C=C\N(C)C
C 3.598 0.968 -1.703
C 2.474 0.276 -1.867
C 1.309 0.395 -0.941
O 0.179 0.735 -1.677
O 1.092 -0.863 -0.309
C 1.183 -0.839 1.105
C 0.217 0.091 1.784
C -1.031 0.427 1.423
N -1.784 -0.037 0.331
C -1.855 -1.489 0.184
C -3.108 0.567 0.267
H 4.438 0.852 -2.371
H 3.703 1.676 -0.891
H 2.353 -0.429 -2.679
H 1.517 1.141 -0.165
H -0.586 0.570 -1.096
H 2.198 -0.568 1.411
H 1.024 -1.874 1.415
H 0.593 0.598 2.663
H -1.527 1.195 2.007
H -0.861 -1.902 0.053
H -2.434 -1.718 -0.708
H -2.341 -1.950 1.050
H -3.756 0.227 1.083
H -3.020 1.650 0.313
H -3.575 0.302 -0.679

### C=C[C@@H](O)OC/C=C/OC(C)=O, C8H12O4

Rotational constants (GHz): 3.033, 0.261, 0.255

24
C=C[C@@H](O)OC/C=C/OC(C)=O
C 4.649 0.686 -1.582
C 3.342 0.878 -1.740
C 2.324 -0.223 -1.672
O 2.807 -1.393 -1.071
O 1.218 0.306 -0.989
C 0.080 -0.550 -1.044
C -1.062 0.149 -0.397
C -1.661 -0.361 0.671
O -2.730 0.301 1.240
C -3.324 -0.294 2.312
C -4.437 0.565 2.825
O -2.979 -1.350 2.764
H 5.052 -0.301 -1.403
H 5.342 1.511 -1.640
H 2.939 1.862 -1.936
H 2.018 -0.537 -2.676
H 3.153 -1.143 -0.208
H 0.290 -1.495 -0.541
H -0.144 -0.768 -2.095
H -1.399 1.088 -0.815
H -1.382 -1.284 1.156
H -5.094 0.851 2.007
H -4.016 1.477 3.246
H -4.986 0.026 3.588

### C=C[C@@H](O)OC/C=C\OC(C)=O, C8H12O4

Rotational constants (GHz): 1.547, 0.445, 0.396

24
C=C[C@@H](O)OC/C=C\OC(C)=O
C -2.850 2.142 1.896
C -1.579 2.246 1.520
C -0.920 1.323 0.540
O -1.830 0.583 -0.228
O -0.092 2.131 -0.260
C 0.802 1.375 -1.079
C 1.911 0.778 -0.272
C 2.102 -0.526 -0.094
O 1.254 -1.433 -0.693
C 1.429 -2.750 -0.383
C 0.432 -3.582 -1.125
O 2.269 -3.149 0.373
H -3.278 2.834 2.607
H -3.487 1.358 1.510
H -0.939 3.023 1.920
H -0.317 0.569 1.055
H -2.420 1.217 -0.647
H 1.198 2.090 -1.797
H 0.254 0.603 -1.617
H 2.597 1.450 0.224
H 2.892 -0.961 0.497
H -0.569 -3.186 -0.965
H 0.497 -4.610 -0.789
H 0.643 -3.526 -2.192

### C=C[C@@H](O)OC/C=C/OC(F)(F)F, C7H9F3O3

Rotational constants (GHz): 1.717, 0.287, 0.281

22
C=C[C@@H](O)OC/C=C/OC(F)(F)F
C -0.908 -3.646 0.547
C -0.107 -2.957 -0.262
C -0.264 -1.502 -0.581
O -0.336 -1.295 -1.975
O -1.401 -1.013 0.073
C -1.542 0.403 -0.024
C -0.547 1.125 0.825
C 0.357 1.932 0.289
O 1.250 2.609 1.104
C 2.197 3.322 0.465
F 2.959 2.558 -0.318
F 1.673 4.272 -0.312
F 2.959 3.892 1.374
H -0.744 -4.700 0.718
H -1.733 -3.167 1.051
H 0.724 -3.435 -0.765
H 0.621 -0.941 -0.272
H -1.025 -1.875 -2.312
H -1.458 0.717 -1.066
H -2.554 0.606 0.318
H -0.568 0.973 1.896
H 0.447 2.121 -0.771